Computed bond dissociation enthalpies (isolated molecules, 298.15 K, some bonds left out, ±2 kJ/mol)

Cc1cc(B(O)O)c([N+](=O)[O-])n1C(C)C

{"bond": "C-C", "radicals_formed": "[CH3] (methyl radical) + CC(C)n1[c]cc(B(O)O)c1[N+](=O)[O-]", "bond_dissociation_enthalpy_kj_per_mol": 447.3}
{"bond": "C-B", "radicals_formed": "Cc1c[c]c([N+](=O)[O-])n1C(C)C + O[B]O", "bond_dissociation_enthalpy_kj_per_mol": 544.9}
{"bond": "B-O", "radicals_formed": "Cc1cc([B]O)c([N+](=O)[O-])n1C(C)C + [OH] (hydroxyl radical)", "bond_dissociation_enthalpy_kj_per_mol": 628.5}
{"bond": "C-N", "radicals_formed": "CC1=CC(B(O)O)=C([N+](=O)[O-])[N]1 + C[CH]C (isopropyl radical)", "bond_dissociation_enthalpy_kj_per_mol": 315.1}
{"bond": "C-C", "radicals_formed": "C[CH]n1c(C)cc(B(O)O)c1[N+](=O)[O-] + [CH3] (methyl radical)", "bond_dissociation_enthalpy_kj_per_mol": 352.0}
{"bond": "C-H", "radicals_formed": "[CH2]c1cc(B(O)O)c([N+](=O)[O-])n1C(C)C + [H] (hydrogen atom)", "bond_dissociation_enthalpy_kj_per_mol": 361.3}
{"bond": "C-H", "radicals_formed": "Cc1[c]c(B(O)O)c([N+](=O)[O-])n1C(C)C + [H] (hydrogen atom)", "bond_dissociation_enthalpy_kj_per_mol": 502.3}
{"bond": "O-H", "radicals_formed": "Cc1cc(B([O])O)c([N+](=O)[O-])n1C(C)C + [H] (hydrogen atom)", "bond_dissociation_enthalpy_kj_per_mol": 490.5}
{"bond": "C-H", "radicals_formed": "C[C](C)n1c(C)cc(B(O)O)c1[N+](=O)[O-] + [H] (hydrogen atom)", "bond_dissociation_enthalpy_kj_per_mol": 385.2}
{"bond": "C-H", "radicals_formed": "[CH2]C(C)n1c(C)cc(B(O)O)c1[N+](=O)[O-] + [H] (hydrogen atom)", "bond_dissociation_enthalpy_kj_per_mol": 425.6}

Cc1cc(B(O)O)cc(C(=O)O)c1

{"bond": "C-C", "radicals_formed": "[CH3] (methyl radical) + O=C(O)c1c[c]cc(B(O)O)c1", "bond_dissociation_enthalpy_kj_per_mol": 432.8}
{"bond": "C-B", "radicals_formed": "Cc1c[c]cc(C(=O)O)c1 + O[B]O", "bond_dissociation_enthalpy_kj_per_mol": 484.6}
{"bond": "B-O", "radicals_formed": "Cc1cc([B]O)cc(C(=O)O)c1 + [OH] (hydroxyl radical)", "bond_dissociation_enthalpy_kj_per_mol": 613.9}
{"bond": "C-C", "radicals_formed": "Cc1c[c]cc(B(O)O)c1 + O=[C]O", "bond_dissociation_enthalpy_kj_per_mol": 439.3}
{"bond": "C-O", "radicals_formed": "Cc1cc([C]=O)cc(B(O)O)c1 + [OH] (hydroxyl radical)", "bond_dissociation_enthalpy_kj_per_mol": 457.1}
{"bond": "C-H", "radicals_formed": "[CH2]c1cc(B(O)O)cc(C(=O)O)c1 + [H] (hydrogen atom)", "bond_dissociation_enthalpy_kj_per_mol": 377.0}
{"bond": "C-H", "radicals_formed": "Cc1[c]c(B(O)O)cc(C(=O)O)c1 + [H] (hydrogen atom)", "bond_dissociation_enthalpy_kj_per_mol": 470.7}
{"bond": "O-H", "radicals_formed": "Cc1cc(B([O])O)cc(C(=O)O)c1 + [H] (hydrogen atom)", "bond_dissociation_enthalpy_kj_per_mol": 475.0}
{"bond": "C-H", "radicals_formed": "Cc1cc(B(O)O)[c]c(C(=O)O)c1 + [H] (hydrogen atom)", "bond_dissociation_enthalpy_kj_per_mol": 477.0}
{"bond": "O-H", "radicals_formed": "Cc1cc(B(O)O)cc(C([O])=O)c1 + [H] (hydrogen atom)", "bond_dissociation_enthalpy_kj_per_mol": 456.2}
{"bond": "C-H", "radicals_formed": "Cc1[c]c(C(=O)O)cc(B(O)O)c1 + [H] (hydrogen atom)", "bond_dissociation_enthalpy_kj_per_mol": 475.3}